**Electron affinities of radicals (calculated, isolated molecules, 298.15 K, ±2 kJ/mol)**

radical	anion	electron affinity (kJ/mol)
C=CCCCC[CH]C#N	C=CCCCC[CH-]C#N	138
[NH]Cc1cccc(S(=O)(=O)NCS)c1	[NH-]Cc1cccc(S(=O)(=O)NCS)c1	150
[CH2]C(=O)ON=CN	[CH2-]C(=O)ON=CN	170
NS(=O)(=O)[C]1CNCS1	NS(=O)(=O)[C-]1CNCS1	187
CS(=O)(=O)[CH]CCCF	CS(=O)(=O)[CH-]CCCF	200
[CH2]C(=O)SCC(C)C	[CH2-]C(=O)SCC(C)C	208
COCNS(=O)(=O)[CH]SC	COCNS(=O)(=O)[CH-]SC	229
CCCSC[S]	CCCSC[S-]	229
Cc1ccc(CC(=O)[CH]CCO)cc1	Cc1ccc(CC(=O)[CH-]CCO)cc1	230
[CH2]S(=O)(=O)CCCCF	[CH2-]S(=O)(=O)CCCCF	230
Cc1ccc([CH]C(=O)CCCO)cc1	Cc1ccc([CH-]C(=O)CCCO)cc1	236
CC(=O)ON=C[NH]	CC(=O)ON=C[NH-]	243
O=C([CH][SiH3])Oc1ccccc1	O=C([CH-][SiH3])Oc1ccccc1	256
[CH2]C(=O)NC(=O)CC(=O)O	[CH2-]C(=O)NC(=O)CC(=O)O	272
NCc1cccc(S(=O)(=O)NC[S])c1	NCc1cccc(S(=O)(=O)NC[S-])c1	295
COC[N]S(=O)(=O)CSC	COC[N-]S(=O)(=O)CSC	326
CC(=O)NC(=O)[CH]C(=O)O	CC(=O)NC(=O)[CH-]C(=O)O	340
NCc1cccc(S(=O)(=O)[N]CS)c1	NCc1cccc(S(=O)(=O)[N-]CS)c1	342
[NH]S(=O)(=O)C1CNCS1	[NH-]S(=O)(=O)C1CNCS1	345
CC(=O)[N]C(=O)CC(=O)O	CC(=O)[N-]C(=O)CC(=O)O	415
CC(=O)NC(=O)CC([O])=O	CC(=O)NC(=O)CC(=O)[O-]	421